**Reaction thermochemistry (computed, isolated molecules, 298.15 K, ±0.6 kcal/mol)**

| reaction | reaction enthalpy (kcal/mol) |
| --- | --- |
| CC#CC(CC)N=O + ClCl (chlorine) = CC#CC(CCCl)N=O + Cl (hydrogen chloride) | -28.2 |